**Calculated torsional energies (isolated molecules, the rest relaxed at each angle, atoms numbered as in the SMILES, hydrogens last, from a machine-learned potential, ±0.1 kcal/mol)**

**N#CC/C=N/O**

{"c2_c3_c4_n5_angle_degrees": -165, "torsional_energy_kcal_per_mol": 1.2}
{"c2_c3_c4_n5_angle_degrees": -150, "torsional_energy_kcal_per_mol": 0.6}
{"c2_c3_c4_n5_angle_degrees": -135, "torsional_energy_kcal_per_mol": 0.1}
{"c2_c3_c4_n5_angle_degrees": -120, "torsional_energy_kcal_per_mol": 0.0}
{"c2_c3_c4_n5_angle_degrees": -105, "torsional_energy_kcal_per_mol": 0.4}
{"c2_c3_c4_n5_angle_degrees": -90, "torsional_energy_kcal_per_mol": 1.1}
{"c2_c3_c4_n5_angle_degrees": -75, "torsional_energy_kcal_per_mol": 2.0}
{"c2_c3_c4_n5_angle_degrees": -60, "torsional_energy_kcal_per_mol": 2.5}
{"c2_c3_c4_n5_angle_degrees": -45, "torsional_energy_kcal_per_mol": 2.3}
{"c2_c3_c4_n5_angle_degrees": -30, "torsional_energy_kcal_per_mol": 1.7}
{"c2_c3_c4_n5_angle_degrees": -15, "torsional_energy_kcal_per_mol": 1.2}
{"c2_c3_c4_n5_angle_degrees": 0, "torsional_energy_kcal_per_mol": 1.0}
{"c2_c3_c4_n5_angle_degrees": 15, "torsional_energy_kcal_per_mol": 1.2}
{"c2_c3_c4_n5_angle_degrees": 30, "torsional_energy_kcal_per_mol": 1.7}
{"c2_c3_c4_n5_angle_degrees": 45, "torsional_energy_kcal_per_mol": 2.3}
{"c2_c3_c4_n5_angle_degrees": 60, "torsional_energy_kcal_per_mol": 2.5}
{"c2_c3_c4_n5_angle_degrees": 75, "torsional_energy_kcal_per_mol": 2.0}
{"c2_c3_c4_n5_angle_degrees": 90, "torsional_energy_kcal_per_mol": 1.1}
{"c2_c3_c4_n5_angle_degrees": 105, "torsional_energy_kcal_per_mol": 0.4}
{"c2_c3_c4_n5_angle_degrees": 120, "torsional_energy_kcal_per_mol": 0.0}
{"c2_c3_c4_n5_angle_degrees": 135, "torsional_energy_kcal_per_mol": 0.1}
{"c2_c3_c4_n5_angle_degrees": 150, "torsional_energy_kcal_per_mol": 0.6}
{"c2_c3_c4_n5_angle_degrees": 165, "torsional_energy_kcal_per_mol": 1.2}
{"c2_c3_c4_n5_angle_degrees": 180, "torsional_energy_kcal_per_mol": 1.5}

**O=C1C=CC[C@@H](C2CCC2)C1**

{"c5_c6_c7_c8_angle_degrees": -165, "torsional_energy_kcal_per_mol": 0.0}
{"c5_c6_c7_c8_angle_degrees": -150, "torsional_energy_kcal_per_mol": 1.1}
{"c5_c6_c7_c8_angle_degrees": -135, "torsional_energy_kcal_per_mol": 2.9}
{"c5_c6_c7_c8_angle_degrees": -120, "torsional_energy_kcal_per_mol": 4.4}
{"c5_c6_c7_c8_angle_degrees": -105, "torsional_energy_kcal_per_mol": 4.5}
{"c5_c6_c7_c8_angle_degrees": -90, "torsional_energy_kcal_per_mol": 3.6}
{"c5_c6_c7_c8_angle_degrees": -75, "torsional_energy_kcal_per_mol": 2.4}
{"c5_c6_c7_c8_angle_degrees": -60, "torsional_energy_kcal_per_mol": 1.6}
{"c5_c6_c7_c8_angle_degrees": -45, "torsional_energy_kcal_per_mol": 1.4}
{"c5_c6_c7_c8_angle_degrees": -30, "torsional_energy_kcal_per_mol": 2.1}
{"c5_c6_c7_c8_angle_degrees": -15, "torsional_energy_kcal_per_mol": 3.7}
{"c5_c6_c7_c8_angle_degrees": 0, "torsional_energy_kcal_per_mol": 5.3}
{"c5_c6_c7_c8_angle_degrees": 15, "torsional_energy_kcal_per_mol": 5.4}
{"c5_c6_c7_c8_angle_degrees": 30, "torsional_energy_kcal_per_mol": 4.0}
{"c5_c6_c7_c8_angle_degrees": 45, "torsional_energy_kcal_per_mol": 2.4}
{"c5_c6_c7_c8_angle_degrees": 60, "torsional_energy_kcal_per_mol": 1.5}
{"c5_c6_c7_c8_angle_degrees": 75, "torsional_energy_kcal_per_mol": 1.4}
{"c5_c6_c7_c8_angle_degrees": 90, "torsional_energy_kcal_per_mol": 1.9}
{"c5_c6_c7_c8_angle_degrees": 105, "torsional_energy_kcal_per_mol": 3.0}
{"c5_c6_c7_c8_angle_degrees": 120, "torsional_energy_kcal_per_mol": 4.3}
{"c5_c6_c7_c8_angle_degrees": 135, "torsional_energy_kcal_per_mol": 4.5}
{"c5_c6_c7_c8_angle_degrees": 150, "torsional_energy_kcal_per_mol": 3.2}
{"c5_c6_c7_c8_angle_degrees": 165, "torsional_energy_kcal_per_mol": 1.4}
{"c5_c6_c7_c8_angle_degrees": 180, "torsional_energy_kcal_per_mol": 0.2}